# Computed isomers (isolated molecules, 298.15 K, ±0.8 kcal/mol)

## C10H7ClF3NO

isomer: relative enthalpy (kcal/mol)
O=C1N[C@@H](Cl)[C@@H]1c1ccc(C(F)(F)F)cc1: 0.0
O=C1N[C@@H](c2ccc(C(F)(F)F)cc2)[C@@H]1Cl: 3.2

## C13H16N4O3

CC[C@@H](c1ccccc1)[C@H](Nc1nnon1)C(=O)OC: 0.0
c1ccc(NC[C@@]2(OCc3nnon3)CCOC2)cc1: 31.7
N#Cc1nocc1/N=C/[C@@]1(/C=N\O)CCCC[C@@H]1CO: 43.4
CC(C)(CCNc1cnoc1)c1cnccc1[N+](=O)[O-]: 59.7